Computed acidities (gas phase, 298.15 K, from a machine-learned potential, ±0.02 eV)

**O=CCCCCC(=O)O**

ion formed	atom	deprotonation enthalpy (eV)
O=CCCCCC(=O)[O-]	O	14.766
O=CCCC[CH-]C(=O)O	C	15.685

**O=CCCCCCl**

ion formed	atom	deprotonation enthalpy (eV)
O=C[CH-]CCCCl	C	15.434

**O=CCCCS**

ion formed	atom	deprotonation enthalpy (eV)
O=CCCC[S-]	S	15.051
O=C[CH-]CCS	C	15.537

**O=CCCC[SiH3]**

ion formed	atom	deprotonation enthalpy (eV)
O=C[CH-]CC[SiH3]	C	15.583

**O=CCCCc1ccc(Cl)cc1**

ion formed	atom	deprotonation enthalpy (eV)
O=C[CH-]CCc1ccc(Cl)cc1	C	15.451

**C#CC(CCBr)CC1CC1**

ion formed	atom	deprotonation enthalpy (eV)
[C-]#CC(CCBr)CC1CC1	C	16.134

**C#CC(CCCC)CN(C)C**

ion formed	atom	deprotonation enthalpy (eV)
[C-]#CC(CCCC)CN(C)C	C	16.351

**C#CC(CCCO)CN(C)C**

ion formed	atom	deprotonation enthalpy (eV)
C#CC(CCC[O-])CN(C)C	O	15.885
[C-]#CC(CCCO)CN(C)C	C	16.104